Computed electron affinities of radicals (gas phase, 298.15 K, ±1.9 kJ/mol):

| radical | anion | electron affinity (kJ/mol) |
| --- | --- | --- |
| C[C](C=O)CCC1CC1 | C[C-](C=O)CCC1CC1 | 152.2 |
| C[C](C=O)CCC=O | C[C-](C=O)CCC=O | 181.8 |
| CC(C=O)C[CH]C=O | CC(C=O)C[CH-]C=O | 204.3 |